Electron affinities of radicals, computed (isolated molecules, 298.15 K, ±0.5 kcal/mol)

radical	anion	electron affinity (kcal/mol)
[O]c1cccc2cc(-c3ccccc3)[nH]c12	[O-]c1cccc2cc(-c3ccccc3)[nH]c12	51.3
[O]c1cc2cccc(F)c2[nH]1	[O-]c1cc2cccc(F)c2[nH]1	52.3
[O]c1cccc2cc(Br)[nH]c12	[O-]c1cccc2cc(Br)[nH]c12	53.6
OC1=Cc2cccc(F)c2[N]1	Oc1cc2cccc(F)c2[n-]1	59.6
Oc1cccc2c1[N]C(c1ccccc1)=C2	Oc1cccc2cc(-c3ccccc3)[n-]c12	63.4
Oc1cccc2c1[N]C(Br)=C2	Oc1cccc2cc(Br)[n-]c12	66.9